# Computed vibrations (gas phase, harmonic)

## CP(C)[C@H]1CCCC[C@@H]2CCC[C@@H]21, C12H23P

Vibrational wavenumbers, cm⁻¹: 48, 63, 92, 132, 159, 171, 188, 192, 212, 246, 268, 287, 312, 326, 346, 412, 443, 464, 512, 611, 673, 684, 725, 742, 786, 806, 823, 829, 845, 874, 886, 895, 912, 921, 950, 960, 966, 993, 1024, 1033, 1041, 1070, 1096, 1100, 1123, 1137, 1167, 1188, 1208, 1232, 1238, 1256, 1266, 1289, 1307, 1312, 1318, 1322, 1325, 1331, 1342, 1351, 1361, 1376, 1383, 1392, 1403, 1412, 1465, 1468, 1478, 1481, 1488, 1490, 1494, 1496, 1499, 1502, 1518, 2986, 2998, 3011, 3012, 3013, 3023, 3026, 3029, 3030, 3041, 3045, 3055, 3057, 3058, 3066, 3071, 3087, 3095, 3111, 3113, 3115, 3121, 3121
Zero-point energy: 866 kJ/mol
Entropy at 298.15 K (vibrations below 60 cm^-1 counted as 60): 490.0 J/(mol K)
Rotational constants (GHz): 0.973, 0.536, 0.406

## CP(C)[C@H]1CCCC[C@H]2NCCCC[C@H]21, C13H26NP

Vibrational wavenumbers, cm⁻¹: 40, 66, 87, 116, 153, 176, 187, 209, 218, 224, 238, 250, 272, 279, 308, 320, 331, 382, 387, 404, 454, 500, 530, 598, 630, 686, 715, 723, 744, 762, 789, 808, 818, 832, 876, 881, 902, 905, 921, 942, 944, 963, 970, 991, 1026, 1030, 1057, 1076, 1103, 1104, 1126, 1146, 1155, 1163, 1190, 1216, 1232, 1251, 1256, 1275, 1279, 1295, 1312, 1316, 1327, 1337, 1348, 1356, 1366, 1368, 1381, 1383, 1391, 1394, 1398, 1404, 1421, 1433, 1465, 1472, 1475, 1484, 1486, 1486, 1492, 1495, 1497, 1502, 1509, 1519, 1524, 2970, 3007, 3011, 3016, 3017, 3019, 3020, 3021, 3027, 3029, 3031, 3033, 3045, 3060, 3063, 3066, 3068, 3073, 3078, 3086, 3101, 3105, 3107, 3123, 3130, 3520
Zero-point energy: 991 kJ/mol
Entropy at 298.15 K (vibrations below 60 cm^-1 counted as 60): 522.1 J/(mol K)
Rotational constants (GHz): 0.745, 0.411, 0.321